Computed enthalpies of homolysis (isolated molecules, 298.15 K, machine-learned potential, ±0.4 kcal/mol)

N#CC1OC1[SiH3]

| bond | radicals formed | enthalpy of homolysis (kcal/mol) |
| --- | --- | --- |
| C-C | [C]#N + [SiH3]C1[CH]O1 | 120.8 |
| C-Si | N#CC1[CH]O1 + [SiH3] | 88.6 |
| C-H | N#C[C]1OC1[SiH3] + hydrogen atom, [H] | 99.8 |
| C-H | N#CC1O[C]1[SiH3] + hydrogen atom, [H] | 97.3 |
| Si-H | N#CC1OC1[SiH2] + hydrogen atom, [H] | 92.2 |

N#CCC1OC1F

| bond | radicals formed | enthalpy of homolysis (kcal/mol) |
| --- | --- | --- |
| C-C | [C]#N + [CH2]C1OC1F | 115.8 |
| C-C | [CH2]C#N + FC1[CH]O1 | 87.7 |
| C-F | N#CCC1[CH]O1 + fluorine atom, [F] | 121.8 |
| C-H | N#C[CH]C1OC1F + hydrogen atom, [H] | 91.5 |
| C-H | N#CC[C]1OC1F + hydrogen atom, [H] | 104.5 |
| C-H | N#CCC1O[C]1F + hydrogen atom, [H] | 106.9 |